Conformers, computed (gas phase, atoms numbered as in the SMILES, hydrogens last, ±0.1 kcal/mol):

**CSCC(=O)CCCl**

| conformer | shape | energy above the lowest (kcal/mol) |
| --- | --- | --- |
| 1 | C1-S2-C3-C4 62°; S2-C3-C4-O5 -102°; C3-C4-C6-C7 -153°; C4-C6-C7-Cl8 71° | 0.00 |
| 2 | C1-S2-C3-C4 69°; S2-C3-C4-O5 -96°; C3-C4-C6-C7 -169°; C4-C6-C7-Cl8 -179° | 0.28 |
| 3 | C1-S2-C3-C4 68°; S2-C3-C4-O5 -104°; C3-C4-C6-C7 118°; C4-C6-C7-Cl8 -65° | 0.52 |
| 4 | C1-S2-C3-C4 64°; S2-C3-C4-O5 -109°; C3-C4-C6-C7 34°; C4-C6-C7-Cl8 61° | 1.10 |
| 5 | C1-S2-C3-C4 -68°; S2-C3-C4-O5 104°; C3-C4-C6-C7 -113°; C4-C6-C7-Cl8 -179° | 1.97 |

**O=S(=O)(N[C@H]1CC[C@H](F)SC1)c1cc2[nH]cnc2cn1**

| conformer | shape | energy above the lowest (kcal/mol) |
| --- | --- | --- |
| 1 | O1-S2-N4-C5 22°; S2-N4-C5-C6 130°; O1-S2-C12-C13 118°; N4 on C5 axial; F9 on C8 axial | 0.00 |
| 2 | O1-S2-N4-C5 -141°; S2-N4-C5-C6 162°; O1-S2-C12-C13 -1°; N4 on C5 axial; F9 on C8 axial | 1.83 |
| 3 | O1-S2-N4-C5 52°; S2-N4-C5-C6 146°; O1-S2-C12-C13 19° | 2.58 |
| 4 | O1-S2-N4-C5 179°; S2-N4-C5-C6 124°; O1-S2-C12-C13 117°; N4 on C5 equatorial; F9 on C8 equatorial | 3.04 |
| 5 | O1-S2-N4-C5 37°; S2-N4-C5-C6 133°; O1-S2-C12-C13 113°; N4 on C5 equatorial; F9 on C8 equatorial | 3.52 |

**O=S(=O)(N[C@H]1CC[C@@H](F)SC1)c1cc2[nH]cnc2cn1**

| conformer | shape | energy above the lowest (kcal/mol) |
| --- | --- | --- |
| 1 | O1-S2-N4-C5 52°; S2-N4-C5-C6 143°; O1-S2-C12-C13 23°; N4 on C5 equatorial; F9 on C8 axial | 0.00 |
| 2 | O1-S2-N4-C5 -23°; S2-N4-C5-C6 102°; O1-S2-C12-C13 -114°; N4 on C5 equatorial; F9 on C8 axial | 1.64 |
| 3 | O1-S2-N4-C5 171°; S2-N4-C5-C6 -77°; O1-S2-C12-C13 -111°; N4 on C5 equatorial; F9 on C8 axial | 2.70 |
| 4 | O1-S2-N4-C5 -39°; S2-N4-C5-C6 -50°; O1-S2-C12-C13 -20°; N4 on C5 equatorial; F9 on C8 axial | 2.71 |
| 5 | O1-S2-N4-C5 154°; S2-N4-C5-C6 143°; O1-S2-C12-C13 -14°; N4 on C5 axial; F9 on C8 equatorial | 3.33 |

**CC(=O)[C@H](NO)N(c1nc(Cl)no1)C(F)(F)NCC(=O)O**

| conformer | shape | energy above the lowest (kcal/mol) |
| --- | --- | --- |
| 1 | C1-C2-C4-N5 165°; C2-C4-N5-O6 141°; C4-N5-O6-H27 127°; C2-C4-N7-C8 -121°; C4-N7-C8-N9 178°; hydrogen bond N5-H···O3 2.14 Å | 0.00 |
| 2 | C1-C2-C4-N5 161°; C2-C4-N5-O6 157°; C4-N5-O6-H27 122°; C2-C4-N7-C8 -119°; C4-N7-C8-N9 -174° | 0.17 |
| 3 | C1-C2-C4-N5 176°; C2-C4-N5-O6 -167°; C4-N5-O6-H27 -127°; C2-C4-N7-C8 -130°; C4-N7-C8-N9 -172°; hydrogen bond N17-H···O6 2.14 Å | 2.52 |
| 4 | C1-C2-C4-N5 -25°; C2-C4-N5-O6 175°; C4-N5-O6-H27 -124°; C2-C4-N7-C8 67°; C4-N7-C8-N9 173° | 3.91 |
| 5 | C1-C2-C4-N5 9°; C2-C4-N5-O6 -88°; C4-N5-O6-H27 118°; C2-C4-N7-C8 -145°; C4-N7-C8-N9 176°; hydrogen bond N17-H···O6 2.09 Å | 5.25 |

**COCC(=C=O)CO**

| conformer | shape | energy above the lowest (kcal/mol) |
| --- | --- | --- |
| 1 | C1-O2-C3-C4 74°; O2-C3-C4-C5 -112°; C3-C4-C7-O8 -68°; C4-C7-O8-H16 49°; hydrogen bond O8-H···O2 2.17 Å | 0.00 |
| 2 | C1-O2-C3-C4 -175°; O2-C3-C4-C5 -112°; C3-C4-C7-O8 -74°; C4-C7-O8-H16 42°; hydrogen bond O8-H···O2 2.12 Å | 0.60 |
| 3 | C1-O2-C3-C4 -73°; O2-C3-C4-C5 109°; C3-C4-C7-O8 -67°; C4-C7-O8-H16 -60° | 1.46 |
| 4 | C1-O2-C3-C4 -174°; O2-C3-C4-C5 -106°; C3-C4-C7-O8 67°; C4-C7-O8-H16 60° | 2.03 |
| 5 | C1-O2-C3-C4 70°; O2-C3-C4-C5 -127°; C3-C4-C7-O8 58°; C4-C7-O8-H16 -80° | 2.40 |

**COC(=O)[C@H]1c2nc(C(F)(F)F)sc2CN[C@]1(S)[C@H](S)CO**

| conformer | shape | energy above the lowest (kcal/mol) |
| --- | --- | --- |
| 1 | C1-O2-C3-O4 -2°; O2-C3-C5-C6 125°; N7-C8-C9-F10 -5°; N16-C17-S18-H30 177°; N16-C17-C19-S20 180°; hydrogen bond N16-H···O4 2.23 Å | 0.00 |
| 2 | C1-O2-C3-O4 1°; O2-C3-C5-C6 103°; N7-C8-C9-F10 177°; N16-C17-S18-H30 50°; N16-C17-C19-S20 -180°; hydrogen bond N16-H···O4 2.22 Å | 0.78 |
| 3 | C1-O2-C3-O4 1°; O2-C3-C5-C6 -26°; N7-C8-C9-F10 -60°; N16-C17-S18-H30 93°; N16-C17-C19-S20 58°; hydrogen bond N16-H···O22 2.15 Å | 0.99 |
| 4 | C1-O2-C3-O4 0°; O2-C3-C5-C6 -16°; N7-C8-C9-F10 -62°; N16-C17-S18-H30 -173°; N16-C17-C19-S20 56°; hydrogen bond O22-H···N16 2.08 Å | 1.52 |